# Electron affinities of radicals (computed, gas phase, 298.15 K, ±0.5 kcal/mol)

radical: anion | electron affinity (kcal/mol)
CN(C)C1OC1[S]: CN(C)C1OC1[S-] | 55.1
CN(C)C1O[C]1S(C)(=O)=O: CN(C)C1O[C-]1S(C)(=O)=O | 54.5
[CH2]S(=O)(=O)C1OC1N(C)C: [CH2-]S(=O)(=O)C1OC1N(C)C | 57.1